Calculated conformers (isolated molecules, atoms numbered as in the SMILES, hydrogens last, ±0.004 eV)

C=C[C@@](Br)(C(=O)C=O)C(C)(C)c1nnc(C)[nH]1:

conformer	shape	ΔE (eV)
1	C1-C2-C3-Br4 -144°; C2-C3-C5-O6 128°; C3-C5-C7-O8 179°; C2-C3-C9-C10 177°; C3-C9-C12-N13 107°; hydrogen bond N17-H···O6 2.05 Å	0.000
2	C1-C2-C3-Br4 -5°; C2-C3-C5-O6 124°; C3-C5-C7-O8 -179°; C2-C3-C9-C10 179°; C3-C9-C12-N13 101°; hydrogen bond N17-H···O6 2.11 Å	0.016
3	C1-C2-C3-Br4 22°; C2-C3-C5-O6 11°; C3-C5-C7-O8 40°; C2-C3-C9-C10 69°; C3-C9-C12-N13 98°	0.023
4	C1-C2-C3-Br4 15°; C2-C3-C5-O6 42°; C3-C5-C7-O8 140°; C2-C3-C9-C10 60°; C3-C9-C12-N13 59°	0.112

Cc1ccc([C@@H](F)CCF)cc1:

conformer	shape	ΔE (eV)
1	C4-C5-C6-F7 161°; C5-C6-C8-C9 177°; C6-C8-C9-F10 -65°	0.000
2	C4-C5-C6-F7 -38°; C5-C6-C8-C9 62°; C6-C8-C9-F10 60°	0.001
3	C4-C5-C6-F7 164°; C5-C6-C8-C9 180°; C6-C8-C9-F10 -177°	0.050
4	C4-C5-C6-F7 170°; C5-C6-C8-C9 -58°; C6-C8-C9-F10 -180°	0.052
5	C4-C5-C6-F7 -16°; C5-C6-C8-C9 -58°; C6-C8-C9-F10 80°	0.096

FC(F)CC#Cc1ccc(Cl)cc1:

conformer	shape	ΔE (eV)
1	F1-C2-C4-C5 67°	0.000
2	F1-C2-C4-C5 -59°	0.044

COC(=O)[C@@H](C[S@@](C)=O)N=O:

conformer	shape	ΔE (eV)
1	C1-O2-C3-O4 -1°; O2-C3-C5-C6 156°; C3-C5-C6-S7 -73°; C5-C6-S7-C8 -171°; C3-C5-N10-O11 -123°	0.000
2	C1-O2-C3-O4 -1°; O2-C3-C5-C6 165°; C3-C5-C6-S7 -131°; C5-C6-S7-C8 -72°; C3-C5-N10-O11 -134°	0.011
3	C1-O2-C3-O4 0°; O2-C3-C5-C6 167°; C3-C5-C6-S7 -75°; C5-C6-S7-C8 -175°; C3-C5-N10-O11 132°	0.041
4	C1-O2-C3-O4 4°; O2-C3-C5-C6 150°; C3-C5-C6-S7 -76°; C5-C6-S7-C8 -81°; C3-C5-N10-O11 137°	0.052

COC(=O)[C@@H](C[S@](C)=O)N=O:

conformer	shape	ΔE (eV)
1	C1-O2-C3-O4 -2°; O2-C3-C5-C6 163°; C3-C5-C6-S7 -162°; C5-C6-S7-C8 171°; C3-C5-N10-O11 -123°	0.000
2	C1-O2-C3-O4 4°; O2-C3-C5-C6 158°; C3-C5-C6-S7 -68°; C5-C6-S7-C8 115°; C3-C5-N10-O11 147°	0.014
3	C1-O2-C3-O4 -1°; O2-C3-C5-C6 -179°; C3-C5-C6-S7 -169°; C5-C6-S7-C8 173°; C3-C5-N10-O11 112°	0.027
4	C1-O2-C3-O4 5°; O2-C3-C5-C6 144°; C3-C5-C6-S7 -79°; C5-C6-S7-C8 159°; C3-C5-N10-O11 130°	0.044
5	C1-O2-C3-O4 1°; O2-C3-C5-C6 -59°; C3-C5-C6-S7 -163°; C5-C6-S7-C8 171°; C3-C5-N10-O11 -123°	0.061

C=CC/C=C/C[S@@](C)=O:

conformer	shape	ΔE (eV)
1	C1-C2-C3-C4 115°; C2-C3-C4-C5 118°; C4-C5-C6-S7 119°; C5-C6-S7-C8 -62°	0.000
2	C1-C2-C3-C4 -8°; C2-C3-C4-C5 120°; C4-C5-C6-S7 122°; C5-C6-S7-C8 -61°	0.004
3	C1-C2-C3-C4 -117°; C2-C3-C4-C5 121°; C4-C5-C6-S7 120°; C5-C6-S7-C8 -61°	0.014
4	C1-C2-C3-C4 9°; C2-C3-C4-C5 -115°; C4-C5-C6-S7 120°; C5-C6-S7-C8 -62°	0.014
5	C1-C2-C3-C4 117°; C2-C3-C4-C5 114°; C4-C5-C6-S7 -116°; C5-C6-S7-C8 72°	0.015